Calculated reaction energies (gas phase, 298.15 K, ±3 kJ/mol)

reaction,type,heat of reaction (kJ/mol),Gibbs energy of reaction (kJ/mol)
O=CN(CS)C(Cl)B(O)O + Cl ⇌ O=CN(CS)CB(O)O + ClCl,reverse of the chlorination of a saturated carbon,120,118
O=CN(CS)CCl + Br ⇌ O=CN(CS)CBr + Cl,reverse of the exchange of bromine for chlorine,-9,-8
CCN(C=O)CS + FC(F)F ⇌ O=CN(CS)CC(F)(F)F + C,reverse of the exchange of groups with methane,-25,-17
O=CO + SCNCCCl ⇌ O=CN(CS)CCCl + O,reverse of the hydrolysis of the C(=O)-N bond,-35,-28
FC(F)(F)c1ccc(CNCS)cc1 + O=CO ⇌ O=CN(CS)Cc1ccc(C(F)(F)F)cc1 + O,reverse of the hydrolysis of the C(=O)-N bond,-30,-24
O=CN(C[SiH3])C(Cl)C(F)(F)F + Cl ⇌ O=CN(C[SiH3])CC(F)(F)F + ClCl,reverse of the chlorination of a saturated carbon,104,100
CCCN(C=O)C[SiH3] + O=CO ⇌ O=CN(C[SiH3])CCC(=O)O + C,reverse of the exchange of groups with methane,-41,-31
O=C(O)N(Cc1cccs1)CC1CO1 + O ⇌ O=CN(Cc1cccs1)CC1CO1 + OO,reverse of the oxidation of the C(=O)-H group with hydrogen peroxide,342,336
NCN(C=O)Cc1cccs1 + 2 O ⇌ O=CN(Cc1cccs1)C[N+](=O)[O-] + 3 [H][H],reverse of the reduction of the nitro group with hydrogen,445,432
O=CN(Cc1ccnc([N+](=O)[O-])c1)Cc1cccs1 + O ⇌ O=CN(Cc1ccncc1)Cc1cccs1 + O[N+](=O)[O-],reverse of the nitration of the aromatic ring with nitric acid,128,118
CC(CO)CN(C)[N+](=O)[O-] ⇌ C=C(C)CN(C)[N+](=O)[O-] + O,reverse of the addition of water to the C=C bond,36,-14
CC(Cl)CCN(C)[N+](=O)[O-] ⇌ C=CCCN(C)[N+](=O)[O-] + Cl,reverse of the addition of hydrogen chloride to the C=C bond,78,34